## Computed geometry and vibrations (isolated molecules, Å, at the energy minimum)

### CC/C=C(/C1CC1)P(C)C, C9H17P

Vibrational wavenumbers, cm⁻¹: 27, 53, 73, 102, 154, 178, 181, 202, 215, 246, 255, 282, 310, 403, 412, 480, 555, 631, 691, 723, 789, 792, 825, 832, 863, 878, 901, 914, 927, 955, 966, 1026, 1050, 1051, 1081, 1098, 1136, 1150, 1181, 1204, 1233, 1296, 1313, 1326, 1331, 1372, 1402, 1411, 1464, 1468, 1470, 1477, 1479, 1491, 1505, 1511, 1512, 1674, 3028, 3028, 3034, 3035, 3091, 3111, 3112, 3119, 3120, 3121, 3128, 3128, 3138, 3141, 3154, 3228, 3244
Zero-point energy: 625 kJ/mol
Entropy at 298.15 K (vibrations below 60 cm^-1 counted as 60): 470.7 J/(mol K)
Rotational constants (GHz): 1.137, 0.917, 0.621

27
C9H17P
C -3.1793 0.3050 -1.5268
C -1.8102 -0.3260 -1.7715
C -0.7212 0.4716 -1.1242
C 0.1617 0.0633 -0.1983
C 1.1620 0.9965 0.3939
C 0.9977 2.4889 0.3538
C 0.8255 1.7545 1.6535
P 0.1869 -1.6931 0.3372
C 0.7779 -1.5428 2.0709
C 1.7678 -2.2200 -0.4485
H -3.2075 1.3317 -1.8932
H -3.9645 -0.2546 -2.0330
H -3.4068 0.3238 -0.4617
H -1.6231 -0.3639 -2.8480
H -1.7997 -1.3518 -1.4069
H -0.6656 1.5077 -1.4509
H 2.1873 0.6498 0.3434
H 1.8881 3.0845 0.2230
H 0.1109 2.8955 -0.1067
H -0.1833 1.6478 2.0244
H 1.5872 1.8580 2.4118
H 0.0068 -1.0803 2.6852
H 1.6961 -0.9637 2.1616
H 0.9538 -2.5489 2.4515
H 2.0162 -3.2221 -0.0987
H 2.5972 -1.5522 -0.2130
H 1.6379 -2.2592 -1.5287

### CP(C)[C@@]1([Si](C)(C)C)CCC[C@@H]2OCCC[C@H]21, C14H29OPSi

Vibrational wavenumbers, cm⁻¹: 56, 79, 92, 111, 139, 150, 156, 173, 183, 189, 198, 210, 216, 229, 237, 243, 246, 252, 258, 274, 291, 296, 328, 352, 359, 380, 398, 433, 462, 484, 542, 550, 613, 640, 686, 688, 693, 696, 720, 765, 773, 795, 830, 838, 849, 854, 858, 859, 874, 886, 899, 903, 918, 937, 944, 967, 994, 1015, 1039, 1061, 1064, 1092, 1122, 1136, 1157, 1168, 1209, 1217, 1237, 1269, 1285, 1287, 1295, 1299, 1309, 1314, 1318, 1328, 1333, 1349, 1369, 1374, 1383, 1385, 1394, 1413, 1420, 1459, 1461, 1465, 1467, 1469, 1472, 1478, 1480, 1484, 1485, 1489, 1493, 1497, 1501, 1508, 1511, 2972, 2978, 2987, 3013, 3023, 3026, 3026, 3027, 3029, 3032, 3033, 3034, 3040, 3077, 3081, 3083, 3090, 3098, 3101, 3102, 3103, 3113, 3118, 3119, 3121, 3122, 3135, 3139, 3143
Zero-point energy: 1073 kJ/mol
Entropy at 298.15 K (vibrations below 60 cm^-1 counted as 60): 598.4 J/(mol K)
Rotational constants (GHz): 0.506, 0.324, 0.297

46
C14H29OPSi
C -2.9277 1.5019 -0.0920
P -1.1875 1.4794 -0.6916
C -0.5579 2.8821 0.3221
C -0.4651 -0.0815 0.0851
Si -0.0571 -0.0435 1.9585
C -1.5542 0.4301 2.9855
C 0.4356 -1.7706 2.5087
C 1.3655 1.0500 2.5132
C -1.5158 -1.2193 -0.0543
C -1.8497 -1.5847 -1.4976
C -0.5891 -2.0443 -2.2131
C 0.4599 -0.9582 -2.1674
O 1.6227 -1.4730 -2.8035
C 2.6160 -0.4790 -2.9714
C 3.0701 0.0689 -1.6325
C 1.8688 0.5875 -0.8494
C 0.7940 -0.4969 -0.7392
H -3.3352 2.4790 -0.3546
H -3.0277 1.3620 0.9828
H -3.5205 0.7493 -0.6081
H 0.5163 2.9951 0.1903
H -0.7813 2.7982 1.3854
H -1.0361 3.7848 -0.0599
H -1.3188 0.2330 4.0341
H -2.4365 -0.1586 2.7337
H -1.8159 1.4847 2.9036
H 1.2440 -2.1874 1.9062
H -0.3947 -2.4761 2.4947
H 0.7959 -1.7092 3.5383
H 1.3350 2.0679 2.1318
H 1.3253 1.1033 3.6042
H 2.3298 0.6140 2.2498
H -1.1103 -2.1202 0.4158
H -2.4234 -0.9674 0.4954
H -2.2792 -0.7282 -2.0239
H -2.6014 -2.3756 -1.5081
H -0.1874 -2.9365 -1.7242
H -0.7877 -2.3038 -3.2533
H 0.1028 -0.0873 -2.7350
H 2.2175 0.3353 -3.5912
H 3.4340 -0.9527 -3.5108
H 3.5608 -0.7302 -1.0721
H 3.8026 0.8635 -1.7882
H 2.1799 0.9406 0.1315
H 1.4444 1.4465 -1.3812
H 1.2393 -1.3730 -0.2481